Calculated conformers (gas phase, atoms numbered as in the SMILES, hydrogens last, ±0.4 kJ/mol)

**C[C@H]1C[C@H](F)CCC1=O**

{"conformer": "1", "shape": "differs in other angles", "delta_e_kj_per_mol": 0.00}
{"conformer": "2", "shape": "differs in other angles", "delta_e_kj_per_mol": 11.21}
{"conformer": "3", "shape": "differs in other angles", "delta_e_kj_per_mol": 15.27}

**C[C@H]1C[C@@H](F)CCC1=O**

{"conformer": "1", "shape": "differs in other angles", "delta_e_kj_per_mol": 0.00}
{"conformer": "2", "shape": "differs in other angles", "delta_e_kj_per_mol": 5.30}
{"conformer": "3", "shape": "differs in other angles", "delta_e_kj_per_mol": 11.66}

**C[C@H]1C[C@@H](N(C)C)CCC1=O**

{"conformer": "1", "shape": "C3-C4-N5-C6 -73°", "delta_e_kj_per_mol": 0.00}
{"conformer": "2", "shape": "C3-C4-N5-C6 72°", "delta_e_kj_per_mol": 0.15}
{"conformer": "3", "shape": "C3-C4-N5-C6 -170°", "delta_e_kj_per_mol": 12.13}
{"conformer": "4", "shape": "C3-C4-N5-C6 65°", "delta_e_kj_per_mol": 14.39}
{"conformer": "5", "shape": "C3-C4-N5-C6 -175°", "delta_e_kj_per_mol": 22.17}